## Bond dissociation enthalpy by substituent, calculated (gas phase, 298.15 K, machine-learned potential, ±2 kJ/mol)

substituent     molecule                product                        bond dissociation enthalpy (kJ/mol)
trimethylsilyl  C=C(C)CC(O)[Si](C)(C)C  C=C(C)C[CH][Si](C)(C)C + [OH]  378
carbamoyl       C=C(C)CC(O)C(N)=O       C=C(C)C[CH]C(N)=O + [OH]       385
H               C=C(C)CCO               [CH2]CC(=C)C + [OH]            399
chloro          C=C(C)CC(O)Cl           C=C(C)C[CH]Cl + [OH]           404
methyl          C=C(C)CC(C)O            C=C(C)C[CH]C + [OH]            406
hydroxymethyl   C=C(C)CC(O)CO           C=C(C)C[CH]CO + [OH]           412

substituent        molecule                   product                            bond dissociation enthalpy (kJ/mol)
dimethylphosphino  CP(C)COC(=N)CP(C)C         CP(C)COC(=[N])CP(C)C + [H]         400
cyclopropyl        CP(C)COC(=N)CC1CC1         CP(C)COC(=[N])CC1CC1 + [H]         408
4-methoxyphenyl    COc1ccc(CC(=N)OCP(C)C)cc1  COc1ccc(CC(=[N])OCP(C)C)cc1 + [H]  409
phenyl             CP(C)COC(=N)Cc1ccccc1      CP(C)COC(=[N])Cc1ccccc1 + [H]      410
H                  CC(=N)OCP(C)C              CC(=[N])OCP(C)C + [H]              411
vinyl              C=CCC(=N)OCP(C)C           C=CCC(=[N])OCP(C)C + [H]           413
bromo              CP(C)COC(=N)CBr            CP(C)COC(=[N])CBr + [H]            416
acetamido          CC(=O)NCC(=N)OCP(C)C       CC(=O)NCC(=[N])OCP(C)C + [H]       417

substituent    molecule                        product                                bond dissociation enthalpy (kJ/mol)
nitro          COC(=O)CN(C)C(=O)C[N+](=O)[O-]  COC(=O)C[N]C(=O)C[N+](=O)[O-] + [CH3]  377
phenyl         COC(=O)CN(C)C(=O)Cc1ccccc1      COC(=O)C[N]C(=O)Cc1ccccc1 + [CH3]      378
fluoro         COC(=O)CN(C)C(=O)CF             COC(=O)C[N]C(=O)CF + [CH3]             379
methylthio     COC(=O)CN(C)C(=O)CSC            COC(=O)C[N]C(=O)CSC + [CH3]            380
bromo          COC(=O)CN(C)C(=O)CBr            COC(=O)C[N]C(=O)CBr + [CH3]            381
chloro         COC(=O)CN(C)C(=O)CCl            COC(=O)C[N]C(=O)CCl + [CH3]            382
carbamoyl      COC(=O)CN(C)C(=O)CC(N)=O        COC(=O)C[N]C(=O)CC(N)=O + [CH3]        386
dimethylamino  COC(=O)CN(C)C(=O)CN(C)C         COC(=O)C[N]C(=O)CN(C)C + [CH3]         387